**Computed proton affinities (isolated molecules, 298.15 K, ±0.02 eV)**

CCc1nc(Cc2ccccc2)cs1

| ion formed | atom | proton affinity (eV) |
| --- | --- | --- |
| CCc1[nH+]c(Cc2ccccc2)cs1 | N | 9.914 |

CCc1nc(OC(C)=O)cs1

| ion formed | atom | proton affinity (eV) |
| --- | --- | --- |
| CCc1[nH+]c(OC(C)=O)cs1 | N | 9.664 |

CCc1nc(OC)cs1

| ion formed | atom | proton affinity (eV) |
| --- | --- | --- |
| CCc1[nH+]c(OC)cs1 | N | 9.711 |
| CCc1nc([OH+]C)cs1 | O | 8.122 |